Calculated deprotonation enthalpies of CC(=O)Nc1cc2cccc(C(C)C)c2[nH]1 (gas phase, 298.15 K, ±0.6 kcal/mol)

{"ion_formed": "CC(=O)[N-]c1cc2cccc(C(C)C)c2[nH]1", "atom": "N", "deprotonation_enthalpy_kcal_per_mol": 336.7}
{"ion_formed": "CC(=O)Nc1cc2cccc(C(C)C)c2[n-]1", "atom": "N", "deprotonation_enthalpy_kcal_per_mol": 339.6}
{"ion_formed": "[CH2-]C(=O)Nc1cc2cccc(C(C)C)c2[nH]1", "atom": "C", "deprotonation_enthalpy_kcal_per_mol": 356.6}